# Calculated conformers of F/C=C/c1cccc(Cl)c1 (isolated molecules, atoms numbered as in the SMILES, hydrogens last, ±0.004 eV)

{"conformer": "1", "shape": "C2-C3-C4-C5 -155°", "delta_e_ev": 0.000}
{"conformer": "2", "shape": "C2-C3-C4-C5 0°", "delta_e_ev": 0.005}